Computed geometry of Clc1ccc(/C=C/C=C\C2CCC2)cc1, C14H15Cl (gas phase, Å, at the energy minimum)

30
Clc1ccc(/C=C/C=C\C2CCC2)cc1 C14H15Cl
H -1.514 0.983 1.110
C -0.872 2.400 -0.365
C 1.810 -1.752 -1.105
C 1.252 -2.573 -0.116
C 2.740 -4.357 -0.707
H 4.112 -3.969 -2.304
C -1.701 2.011 0.803
H 1.878 0.134 -2.159
C -1.685 2.932 2.052
H 1.276 -4.492 0.852
H -1.010 2.668 2.863
H 0.571 2.094 -1.843
C 3.312 -3.572 -1.696
C 1.366 -0.382 -1.353
C -3.194 2.661 2.222
C -3.232 2.256 0.733
H -3.450 3.115 0.098
H -3.863 1.422 0.434
H -1.502 3.965 1.756
H 3.288 -1.663 -2.656
C 0.044 1.651 -1.005
C 0.407 0.286 -0.685
H -0.118 -0.200 0.127
H 0.450 -2.203 0.508
Cl 3.312 -5.970 -0.453
H -3.371 1.803 2.869
H -1.032 3.412 -0.725
C 1.709 -3.865 0.087
C 2.843 -2.279 -1.886
H -3.826 3.485 2.543

Rotational constants (GHz): 1.499, 0.152, 0.141